Distorted molecules: computed positions (Å), relaxed positions (Å), forces (eV/Å, ±0.009) and work on the way back, half of force times distance (eV); atoms in the order of the SMILES, hydrogens last

O=C(O)CSSCCCl

{"atoms": ["O", "C", "O", "C", "S", "S", "C", "C", "Cl", "H", "H", "H", "H", "H", "H", "H"],
 "positions": [[-0.784, 1.345, 0.518], [-1.597, 0.601, 1.054], [-2.314, 0.967, 2.127], [-1.882, -0.776, 0.703], [-1.007, -1.416, -0.744], [0.866, -1.812, -0.079], [1.813, -0.281, -0.312], [1.764, 0.21, -1.727], [2.776, 1.694, -1.926], [-2.102, 1.94, 2.33], [-1.589, -1.437, 1.601], [-2.898, -0.979, 0.546], [2.787, -0.525, -0.001], [1.395, 0.516, 0.358], [0.689, 0.511, -2.018], [2.135, -0.503, -2.44]],
 "relaxed_positions": [[-0.795, 1.344, 0.541], [-1.575, 0.613, 1.086], [-2.335, 0.992, 2.131], [-1.858, -0.827, 0.737], [-1.016, -1.428, -0.737], [0.871, -1.813, -0.091], [1.788, -0.261, -0.319], [1.739, 0.222, -1.748], [2.745, 1.689, -1.922], [-2.109, 1.912, 2.318], [-1.606, -1.454, 1.591], [-2.928, -0.938, 0.557], [2.807, -0.525, -0.034], [1.411, 0.502, 0.355], [0.727, 0.496, -2.03], [2.13, -0.521, -2.437]],
 "forces": [[-1.153, -0.979, 0.628], [1.431, 2.583, -0.164], [0.146, 2.078, 0.543], [1.893, -2.686, 1.07], [-0.087, 0.073, -0.107], [0.033, -0.116, 0.024], [-1.86, 1.34, 0.44], [-1.684, 1.025, -0.708], [-0.181, -0.295, 0.136], [-0.302, -2.08, -0.541], [-0.393, 1.004, -1.236], [-1.544, 0.011, -0.236], [1.331, -0.365, 0.352], [0.462, -0.773, -0.548], [1.767, -0.511, 0.527], [0.141, -0.308, -0.181]],
 "work": [[0.014], [0.029], [0.026], [0.109], [0.0], [0.0], [0.035], [0.035], [0.004], [0.033], [0.001], [0.022], [0.008], [0.01], [0.034], [0.002]]}

Sum of the work: 0.361 eV. Energy above the relaxed shape: 0.373 eV

C=C[C@@H](CC)N/C=C\c1cccs1

{"atoms": ["C", "C", "C", "C", "C", "N", "C", "C", "C", "C", "C", "C", "S", "H", "H", "H", "H", "H", "H", "H", "H", "H", "H", "H", "H", "H", "H", "H"],
 "positions": [[1.699, -2.163, -0.568], [1.768, -1.972, 0.748], [0.952, -0.971, 1.526], [1.867, -0.004, 2.278], [1.119, 0.887, 3.256], [0.011, -0.223, 0.714], [-1.174, -0.945, 0.356], [-1.94, -0.496, -0.746], [-1.77, 0.577, -1.7], [-2.501, 0.757, -2.853], [-2.109, 1.895, -3.602], [-1.084, 2.583, -3.02], [-0.606, 1.851, -1.546], [1.004, -1.613, -1.188], [2.333, -2.889, -1.057], [2.469, -2.555, 1.336], [0.358, -1.516, 2.268], [2.403, 0.6, 1.541], [2.624, -0.589, 2.804], [0.36, 1.475, 2.743], [1.801, 1.571, 3.76], [0.62, 0.289, 4.019], [0.458, 0.394, 0.05], [-1.426, -1.692, 0.89], [-2.821, -1.104, -0.896], [-3.291, 0.081, -3.144], [-2.567, 2.19, -4.534], [-0.593, 3.476, -3.366]],
 "relaxed_positions": [[1.699, -2.163, -0.568], [1.768, -1.972, 0.748], [0.952, -0.971, 1.526], [1.867, -0.004, 2.278], [1.119, 0.887, 3.256], [0.011, -0.223, 0.714], [-1.14, -0.843, 0.284], [-1.94, -0.496, -0.746], [-1.77, 0.577, -1.7], [-2.501, 0.757, -2.853], [-2.109, 1.895, -3.602], [-1.084, 2.583, -3.02], [-0.606, 1.851, -1.546], [1.004, -1.613, -1.188], [2.333, -2.889, -1.057], [2.469, -2.555, 1.336], [0.358, -1.516, 2.268], [2.403, 0.6, 1.541], [2.624, -0.589, 2.804], [0.36, 1.475, 2.743], [1.801, 1.571, 3.76], [0.62, 0.289, 4.019], [0.458, 0.394, 0.05], [-1.426, -1.692, 0.89], [-2.821, -1.104, -0.896], [-3.291, 0.081, -3.144], [-2.567, 2.19, -4.534], [-0.593, 3.476, -3.366]],
 "forces": [[0.018, -0.028, 0.01], [0.009, 0.008, 0.005], [0.198, 0.191, -0.016], [0.035, -0.081, 0.032], [-0.001, 0.027, 0.012], [-1.255, -1.632, 0.784], [2.229, 8.611, -6.731], [0.614, -1.707, 2.235], [0.274, -0.144, 0.402], [-0.054, 0.011, -0.069], [-0.059, -0.078, 0.009], [0.045, -0.006, 0.067], [0.029, 0.019, -0.008], [-0.008, 0.014, -0.001], [-0.008, 0.011, 0.009], [0.021, -0.023, 0.006], [0.02, 0.001, 0.034], [0.003, 0.014, -0.015], [0.019, 0.019, 0.009], [0.004, -0.009, 0.007], [-0.012, -0.01, 0.0], [0.004, 0.005, -0.008], [-0.324, -0.243, -0.226], [-1.643, -5.036, 3.664], [-0.157, 0.066, -0.215], [0.001, -0.002, -0.002], [-0.001, -0.002, 0.002], [-0.002, 0.007, 0.004]],
 "work": [[0.0], [0.0], [0.0], [0.0], [0.0], [0.0], [0.719], [0.0], [0.0], [0.0], [0.0], [0.0], [0.0], [0.0], [0.0], [0.0], [0.0], [0.0], [0.0], [0.0], [0.0], [0.0], [0.0], [0.0], [0.0], [0.0], [0.0], [0.0]]}

Sum of the work: 0.719 eV. Energy above the relaxed shape: 0.670 eV

N=C(Br)CC(F)(F)F

{"atoms": ["N", "C", "Br", "C", "C", "F", "F", "F", "H", "H", "H"],
 "positions": [[0.171, 0.428, 2.043], [0.055, -0.392, 1.09], [0.86, -2.194, 1.143], [-0.721, -0.092, -0.138], [0.118, 0.408, -1.378], [0.915, 1.49, -0.943], [1.051, -0.515, -1.682], [-0.54, 0.825, -2.355], [0.663, 0.099, 2.868], [-1.38, 0.778, 0.031], [-1.171, -0.884, -0.565]],
 "relaxed_positions": [[0.126, 0.413, 2.034], [0.048, -0.385, 1.071], [0.829, -2.146, 1.084], [-0.696, -0.041, -0.188], [0.208, 0.44, -1.302], [0.934, 1.493, -0.928], [1.053, -0.504, -1.72], [-0.532, 0.809, -2.352], [0.658, 0.043, 2.817], [-1.379, 0.773, 0.042], [-1.25, -0.899, -0.559]],
 "forces": [[-0.465, -0.393, -0.711], [0.69, 0.007, 1.014], [-0.32, 0.543, -0.081], [1.568, 3.909, -1.172], [4.073, 0.413, 5.451], [-1.066, -0.82, -0.453], [-0.803, -0.065, -0.878], [-1.732, 0.186, -2.48], [0.152, -0.155, -0.246], [-0.006, -0.738, 0.252], [-2.091, -2.888, -0.694]],
 "work": [[0.017], [-0.012], [0.02], [0.149], [0.397], [-0.015], [0.016], [-0.012], [0.01], [0.003], [0.102]]}

Sum of the work: 0.675 eV. Energy above the relaxed shape: 0.669 eV

C=CCOC/C=C\C=O

{"atoms": ["C", "C", "C", "O", "C", "C", "C", "C", "O", "H", "H", "H", "H", "H", "H", "H", "H", "H", "H"],
 "positions": [[1.69, -2.594, -1.619], [2.111, -1.34, -1.757], [1.479, -0.153, -1.107], [0.356, -0.54, -0.355], [-0.381, 0.472, 0.147], [-1.441, 0.066, 1.014], [-2.287, 0.805, 1.747], [-2.13, 2.251, 1.938], [-1.223, 2.906, 1.461], [2.197, -3.405, -2.119], [0.833, -2.827, -1.005], [2.973, -1.118, -2.375], [2.213, 0.346, -0.461], [1.186, 0.575, -1.875], [0.461, 1.047, 0.976], [-0.527, 1.334, -0.443], [-1.618, -0.999, 0.914], [-3.134, 0.334, 2.229], [-2.901, 2.743, 2.553]],
 "relaxed_positions": [[1.69, -2.594, -1.619], [2.111, -1.34, -1.757], [1.479, -0.153, -1.107], [0.356, -0.54, -0.355], [-0.241, 0.567, 0.285], [-1.441, 0.066, 1.014], [-2.287, 0.805, 1.747], [-2.13, 2.251, 1.938], [-1.223, 2.906, 1.461], [2.197, -3.405, -2.119], [0.833, -2.827, -1.005], [2.973, -1.118, -2.375], [2.213, 0.346, -0.461], [1.186, 0.575, -1.875], [0.461, 1.047, 0.976], [-0.527, 1.334, -0.443], [-1.618, -0.999, 0.914], [-3.134, 0.334, 2.229], [-2.901, 2.743, 2.553]],
 "forces": [[0.005, 0.035, -0.009], [-0.041, -0.066, 0.027], [-0.13, 0.165, -0.054], [-0.061, -1.94, -1.352], [4.565, 3.206, 4.102], [-1.489, -1.231, -0.372], [-0.01, 0.33, 0.069], [-0.081, -0.094, -0.145], [-0.001, -0.005, -0.067], [0.013, -0.008, -0.004], [-0.012, -0.008, 0.0], [-0.011, 0.02, 0.027], [-0.07, 0.047, 0.106], [-0.003, -0.015, 0.031], [-2.026, -0.916, -1.622], [-0.635, 0.706, -1.294], [-0.184, -0.16, 0.363], [0.147, -0.049, 0.125], [0.025, -0.018, 0.068]],
 "work": [[0.0], [0.0], [0.0], [0.0], [0.755], [0.0], [0.0], [0.0], [0.0], [0.0], [0.0], [0.0], [0.0], [0.0], [0.0], [0.0], [0.0], [0.0], [0.0]]}

Sum of the work: 0.755 eV. Energy above the relaxed shape: 0.912 eV

CC(C)(C)[C@H]1CC[C@H](C(F)F)CC1

{"atoms": ["C", "C", "C", "C", "C", "C", "C", "C", "C", "F", "F", "C", "C", "H", "H", "H", "H", "H", "H", "H", "H", "H", "H", "H", "H", "H", "H", "H", "H", "H", "H", "H", "H"],
 "positions": [[0.451, 2.884, 0.545], [0.037, 1.563, 1.199], [0.876, 1.394, 2.468], [-1.437, 1.653, 1.596], [0.314, 0.388, 0.227], [0.012, -0.991, 0.822], [0.399, -2.121, -0.127], [-0.318, -1.972, -1.464], [0.031, -3.074, -2.43], [-0.297, -4.291, -1.913], [1.372, -3.103, -2.673], [-0.02, -0.607, -2.075], [-0.405, 0.518, -1.119], [-0.188, 3.142, -0.298], [0.379, 3.696, 1.27], [1.482, 2.839, 0.192], [0.53, 0.447, 3.113], [0.776, 2.276, 3.101], [1.933, 1.273, 2.223], [-1.771, 0.754, 2.113], [-2.08, 1.81, 0.73], [-1.586, 2.497, 2.272], [1.393, 0.418, 0.019], [0.542, -1.126, 1.764], [-1.057, -1.065, 1.044], [1.478, -2.1, -0.301], [0.164, -3.087, 0.32], [-1.398, -2.053, -1.299], [-0.473, -2.978, -3.392], [-0.554, -0.492, -3.022], [1.048, -0.547, -2.299], [-0.174, 1.474, -1.587], [-1.487, 0.492, -0.959]],
 "relaxed_positions": [[0.451, 2.884, 0.545], [0.037, 1.563, 1.199], [0.876, 1.394, 2.468], [-1.437, 1.653, 1.596], [0.314, 0.388, 0.227], [0.012, -0.991, 0.822], [0.399, -2.121, -0.127], [-0.318, -1.972, -1.464], [0.031, -3.074, -2.43], [-0.297, -4.291, -1.913], [1.372, -3.103, -2.673], [-0.02, -0.607, -2.075], [-0.405, 0.518, -1.119], [-0.188, 3.142, -0.298], [0.379, 3.696, 1.27], [1.482, 2.839, 0.192], [0.561, 0.533, 3.054], [0.776, 2.276, 3.101], [1.933, 1.273, 2.223], [-1.771, 0.754, 2.113], [-2.08, 1.81, 0.73], [-1.586, 2.497, 2.272], [1.393, 0.418, 0.019], [0.542, -1.126, 1.764], [-1.057, -1.065, 1.044], [1.478, -2.1, -0.301], [0.164, -3.087, 0.32], [-1.398, -2.053, -1.299], [-0.473, -2.978, -3.392], [-0.554, -0.492, -3.022], [1.048, -0.547, -2.299], [-0.174, 1.474, -1.587], [-1.487, 0.492, -0.959]],
 "forces": [[0.006, -0.007, 0.038], [-0.065, -0.094, 0.051], [-0.717, -1.847, 1.226], [0.017, 0.019, 0.006], [-0.004, -0.023, 0.01], [-0.005, -0.019, -0.014], [-0.004, 0.005, -0.012], [-0.019, 0.007, 0.01], [0.012, -0.017, -0.016], [-0.006, 0.005, 0.007], [0.005, 0.002, -0.001], [-0.018, -0.002, -0.008], [0.003, 0.002, 0.012], [-0.001, -0.006, 0.008], [-0.001, 0.013, 0.001], [0.021, -0.001, -0.011], [0.78, 2.11, -1.385], [-0.032, -0.061, 0.064], [-0.005, -0.088, 0.046], [0.001, -0.004, 0.0], [-0.008, 0.004, -0.013], [0.005, -0.01, -0.005], [0.003, 0.003, -0.002], [-0.007, -0.002, -0.014], [0.011, 0.003, -0.001], [0.0, 0.003, 0.003], [-0.004, -0.002, -0.003], [0.011, 0.0, 0.005], [0.004, 0.0, 0.001], [0.006, 0.003, 0.006], [0.012, 0.003, -0.008], [-0.004, 0.001, -0.005], [0.001, 0.0, 0.002]],
 "work": [[0.0], [0.0], [0.0], [0.0], [0.0], [0.0], [0.0], [0.0], [0.0], [0.0], [0.0], [0.0], [0.0], [0.0], [0.0], [0.0], [0.144], [0.0], [0.0], [0.0], [0.0], [0.0], [0.0], [0.0], [0.0], [0.0], [0.0], [0.0], [0.0], [0.0], [0.0], [0.0], [0.0]]}

Sum of the work: 0.144 eV. Energy above the relaxed shape: 0.159 eV